Enthalpies of isomers (computed, isolated molecules, 298.15 K)

C17H30ClNO3Si (±0.3 kcal/mol):

isomer	enthalpy above the lowest of these (kcal/mol)
COC#C[C@@]1(C)CN(C(=O)OC)C[C@@]1(C(C)(C)CCl)[Si](C)(C)C	0.0
COC#C[C@@]1(C)CN(C(=O)OC)C[C@]1(C(C)(C)CCl)[Si](C)(C)C	0.8

C10H11NO2S (±0.6 kcal/mol):

isomer	enthalpy above the lowest of these (kcal/mol)
CSCC(=O)c1cccc(C(N)=O)c1	0.0
CC(=O)c1cccc(C(=O)NCS)c1	0.9
CC(=O)CNC(=O)c1cccc(S)c1	1.6
CSCNC(=O)c1cccc(C=O)c1	8.5
CSc1cccc(C(=O)NCC=O)c1	10.3
CSC/C=C/c1cccc([N+](=O)[O-])c1	84.7

C11H10N2O2 (±0.7 kcal/mol):

isomer	enthalpy above the lowest of these (kcal/mol)
CC(=O)Nc1ccc2ccc(O)cc2n1	0.0
NCc1ccc2ccc(C(=O)O)nc2c1	3.9
NC(=O)c1ccc2ccc(CO)nc2c1	4.6
COC(=O)c1ccc2ccc(N)cc2n1	11.9
CCc1ccc2ccc([N+](=O)[O-])cc2n1	75.9

C6H9FO2 (±0.19 kcal/mol):

isomer	enthalpy above the lowest of these (kcal/mol)
CO[C@@H]1[C@@H]2CCO[C@]12F	0.0
CO[C@@H]1[C@H]2CCO[C@]21F	1.1

C11H8BrF3O (±0.3 kcal/mol):

isomer	enthalpy above the lowest of these (kcal/mol)
O=C[C@@H](/C=C\Br)c1ccc(C(F)(F)F)cc1	0.0
O=C[C@@H](/C=C/Br)c1ccc(C(F)(F)F)cc1	1.3

C8H16N2 (±0.2 kcal/mol):

isomer	enthalpy above the lowest of these (kcal/mol)
C1CC[C@@H]2CNN[C@@H]2CC1	0.0
C1CC[C@@H]2CNN[C@H]2CC1	1.1